Computed vibrations (isolated molecules, harmonic):

**C1CC[C@]23CC[C@H]2CCN[C@H]3C1, C11H19N**

Frequencies (harmonic, cm-1): 129, 150, 189, 247, 273, 304, 336, 377, 389, 412, 431, 474, 508, 548, 595, 639, 724, 808, 818, 833, 855, 860, 887, 920, 929, 938, 945, 961, 991, 1002, 1028, 1051, 1064, 1094, 1105, 1131, 1150, 1171, 1172, 1188, 1192, 1210, 1232, 1245, 1257, 1271, 1271, 1288, 1294, 1326, 1345, 1355, 1359, 1371, 1377, 1387, 1390, 1400, 1427, 1479, 1480, 1488, 1492, 1494, 1495, 1505, 1508, 1511, 2871, 2932, 3012, 3020, 3023, 3030, 3036, 3044, 3063, 3066, 3067, 3071, 3074, 3081, 3082, 3086, 3114, 3130, 3519
Zero-point energy: 756 kJ/mol
Entropy at 298.15 K (vibrations below 60 cm^-1 counted as 60): 398.4 J/(mol K)
Rotational constants (GHz): 1.487, 0.919, 0.676

**C1CC[C@]23CC[C@H]2CCN[C@@H]3C1, C11H19N**

Frequencies (harmonic, cm-1): 106, 147, 169, 219, 227, 282, 305, 344, 382, 433, 448, 473, 504, 574, 618, 634, 690, 770, 786, 802, 842, 876, 881, 909, 929, 948, 953, 968, 984, 1009, 1031, 1064, 1072, 1080, 1108, 1114, 1145, 1154, 1171, 1190, 1200, 1205, 1238, 1254, 1262, 1263, 1280, 1296, 1304, 1323, 1344, 1349, 1363, 1370, 1375, 1383, 1390, 1396, 1404, 1476, 1481, 1488, 1492, 1494, 1502, 1506, 1509, 1516, 3002, 3009, 3010, 3018, 3032, 3036, 3037, 3044, 3047, 3057, 3058, 3062, 3077, 3086, 3094, 3095, 3102, 3121, 3484
Zero-point energy: 755 kJ/mol
Entropy at 298.15 K (vibrations below 60 cm^-1 counted as 60): 404.8 J/(mol K)
Rotational constants (GHz): 1.496, 0.890, 0.707

**C1CC[C@]23CC[C@@H]2CCN[C@H]3C1, C11H19N**

Frequencies (harmonic, cm-1): 104, 166, 170, 247, 261, 297, 318, 364, 398, 452, 477, 485, 542, 560, 584, 623, 715, 800, 825, 827, 833, 847, 862, 885, 912, 929, 949, 957, 969, 1017, 1027, 1060, 1081, 1082, 1106, 1117, 1134, 1164, 1172, 1180, 1200, 1221, 1231, 1250, 1257, 1259, 1275, 1285, 1294, 1319, 1339, 1344, 1351, 1364, 1376, 1386, 1404, 1457, 1460, 1485, 1493, 1494, 1498, 1501, 1509, 1514, 1518, 1532, 2869, 2976, 3015, 3024, 3026, 3028, 3034, 3048, 3063, 3070, 3071, 3075, 3079, 3080, 3087, 3100, 3121, 3134, 3523
Zero-point energy: 757 kJ/mol
Entropy at 298.15 K (vibrations below 60 cm^-1 counted as 60): 400.1 J/(mol K)
Rotational constants (GHz): 1.352, 0.951, 0.703

**C1CC[C@]23CC[C@@H]2CCN[C@@H]3C1, C11H19N**

Frequencies (harmonic, cm-1): 156, 165, 203, 240, 258, 302, 332, 368, 383, 446, 452, 470, 499, 536, 602, 635, 710, 773, 803, 826, 853, 870, 884, 900, 914, 929, 944, 977, 1001, 1012, 1025, 1038, 1066, 1091, 1107, 1130, 1143, 1169, 1172, 1180, 1186, 1199, 1222, 1245, 1260, 1265, 1268, 1292, 1309, 1334, 1341, 1350, 1362, 1375, 1382, 1389, 1398, 1414, 1441, 1474, 1484, 1487, 1492, 1494, 1497, 1504, 1508, 1513, 2918, 2933, 2974, 3014, 3016, 3039, 3045, 3048, 3052, 3056, 3070, 3076, 3078, 3088, 3096, 3103, 3111, 3133, 3526
Zero-point energy: 756 kJ/mol
Entropy at 298.15 K (vibrations below 60 cm^-1 counted as 60): 396.2 J/(mol K)
Rotational constants (GHz): 1.347, 0.984, 0.729

**C1CC[C@]23CC[C@H]2SCS[C@@H]3C1, C10H16S2**

Frequencies (harmonic, cm-1): 95, 127, 159, 206, 225, 255, 265, 321, 347, 364, 383, 404, 474, 526, 547, 602, 691, 702, 736, 767, 778, 815, 844, 865, 892, 913, 921, 934, 970, 979, 1004, 1017, 1055, 1091, 1100, 1123, 1130, 1155, 1171, 1186, 1200, 1215, 1232, 1245, 1256, 1262, 1296, 1312, 1314, 1336, 1348, 1372, 1386, 1392, 1400, 1438, 1480, 1486, 1488, 1495, 1506, 1506, 3015, 3021, 3023, 3030, 3033, 3048, 3053, 3057, 3068, 3074, 3079, 3081, 3086, 3114, 3129, 3136
Zero-point energy: 641 kJ/mol
Entropy at 298.15 K (vibrations below 60 cm^-1 counted as 60): 422.2 J/(mol K)
Rotational constants (GHz): 1.090, 0.702, 0.543

**C1CC[C@]23CC[C@@H]2SCS[C@@H]3C1, C10H16S2**

Frequencies (harmonic, cm-1): 117, 146, 169, 210, 228, 266, 280, 315, 340, 355, 397, 407, 462, 505, 578, 592, 664, 703, 724, 748, 773, 824, 838, 856, 889, 901, 918, 932, 977, 990, 1004, 1043, 1057, 1096, 1109, 1115, 1139, 1159, 1176, 1193, 1199, 1219, 1227, 1240, 1244, 1259, 1295, 1310, 1332, 1341, 1357, 1372, 1384, 1393, 1398, 1435, 1482, 1485, 1488, 1494, 1504, 1510, 3004, 3017, 3019, 3034, 3041, 3050, 3050, 3058, 3073, 3077, 3088, 3089, 3101, 3120, 3128, 3148
Zero-point energy: 642 kJ/mol
Entropy at 298.15 K (vibrations below 60 cm^-1 counted as 60): 418.4 J/(mol K)
Rotational constants (GHz): 1.021, 0.760, 0.547